Bonds broken and formed (calculated, gas phase, 298.15 K, bond dissociation enthalpies in kJ/mol, ±2 kJ/mol)

CSC(N)C(=O)OCC=O + methane, C → dimethyl sulfide, CSC + NCC(=O)OCC=O
Broken: S-C in CSC(N)C(=O)OCC=O 227.5, C-H in methane, C 438.0
Formed: S-C in dimethyl sulfide, CSC 304.5, C-H in NCC(=O)OCC=O 336.3
ΔH = 665.5 - 640.8 = 24.7 kJ/mol

CSC(N)C(=O)OCCO + water, O → hydrogen peroxide, OO + CCOC(=O)C(N)SC
Broken: O-C in CSC(N)C(=O)OCCO 393.8, O-H in water, O 496.4
Formed: O-O in hydrogen peroxide, OO 209.5, C-H in CCOC(=O)C(N)SC 430.4
ΔH = 890.2 - 639.9 = 250.3 kJ/mol